## Computed deprotonation enthalpies of COc1coc(N)n1 (isolated molecules, 298.15 K, ±1.9 kJ/mol)

ion formed	atom	deprotonation enthalpy (kJ/mol)
COc1coc([NH-])n1	N	1486.7